Vibrations, calculated (isolated molecules, harmonic):

NC#CN1CCCC[C@@H](CCC[C@@H]2Cc3ccc4c(c32)CCC4)C1, C22H30N2:

Harmonic vibrations (cm^-1): 25, 32, 48, 60, 71, 81, 95, 122, 133, 160, 166, 175, 185, 207, 214, 231, 254, 273, 292, 294, 303, 323, 359, 367, 387, 400, 424, 440, 469, 479, 494, 497, 510, 515, 549, 556, 591, 623, 687, 695, 725, 729, 753, 781, 788, 818, 824, 839, 865, 871, 892, 898, 904, 926, 929, 937, 946, 957, 970, 991, 1001, 1023, 1028, 1043, 1054, 1063, 1074, 1084, 1109, 1110, 1117, 1132, 1137, 1153, 1157, 1184, 1192, 1200, 1206, 1210, 1218, 1223, 1225, 1241, 1244, 1250, 1256, 1266, 1287, 1298, 1304, 1310, 1314, 1322, 1329, 1342, 1344, 1348, 1366, 1375, 1380, 1384, 1390, 1400, 1405, 1407, 1422, 1448, 1463, 1474, 1480, 1482, 1485, 1486, 1489, 1492, 1493, 1495, 1501, 1507, 1508, 1514, 1634, 1655, 1661, 2304, 2997, 3005, 3010, 3013, 3022, 3022, 3029, 3030, 3030, 3034, 3039, 3045, 3047, 3050, 3051, 3056, 3064, 3068, 3073, 3080, 3091, 3094, 3097, 3102, 3107, 3114, 3169, 3191, 3521, 3608
Zero-point energy: 1259.0 kJ/mol
Entropy at 298.15 K (vibrations below 60 cm^-1 counted as 60): 652.2 J/(mol K)
Rotational constants (GHz): 0.377, 0.171, 0.148

NC#CN1CCCC[C@@H](CCC[C@H]2Cc3ccc4c(c32)CCC4)C1, C22H30N2:

Harmonic vibrations (cm^-1): 12, 17, 23, 39, 53, 76, 78, 116, 126, 140, 143, 150, 168, 192, 206, 225, 237, 274, 286, 294, 319, 321, 341, 350, 379, 391, 412, 428, 461, 478, 504, 516, 523, 533, 549, 570, 593, 608, 621, 698, 711, 738, 744, 775, 798, 814, 829, 836, 857, 868, 869, 896, 902, 925, 929, 941, 956, 961, 970, 993, 1014, 1025, 1035, 1055, 1060, 1063, 1065, 1086, 1097, 1112, 1123, 1132, 1136, 1151, 1164, 1180, 1192, 1205, 1206, 1209, 1216, 1220, 1231, 1239, 1247, 1257, 1262, 1273, 1282, 1288, 1307, 1311, 1322, 1326, 1328, 1335, 1345, 1349, 1356, 1371, 1381, 1389, 1397, 1399, 1402, 1413, 1413, 1458, 1468, 1474, 1483, 1484, 1485, 1488, 1489, 1492, 1496, 1496, 1498, 1502, 1508, 1508, 1637, 1660, 1663, 2317, 2992, 3003, 3008, 3008, 3011, 3017, 3023, 3024, 3026, 3027, 3034, 3038, 3039, 3049, 3050, 3052, 3063, 3068, 3074, 3075, 3088, 3089, 3092, 3093, 3106, 3113, 3170, 3192, 3553, 3644
Zero-point energy: 1257.0 kJ/mol
Entropy at 298.15 K (vibrations below 60 cm^-1 counted as 60): 669.0 J/(mol K)
Rotational constants (GHz): 0.571, 0.067, 0.065

Cc1nc(OC(=O)c2n[nH]nc2CS(C)(=O)=O)oc1OC(F)(F)F, C10H9F3N4O6S:

Harmonic vibrations (cm^-1): 12, 17, 25, 28, 38, 54, 63, 71, 96, 101, 137, 157, 176, 193, 201, 232, 236, 255, 268, 304, 308, 327, 358, 378, 396, 432, 456, 466, 501, 518, 552, 578, 587, 633, 640, 659, 673, 698, 702, 715, 726, 763, 767, 780, 820, 838, 880, 901, 929, 977, 986, 995, 1004, 1028, 1072, 1101, 1145, 1146, 1185, 1206, 1222, 1234, 1247, 1269, 1273, 1315, 1320, 1340, 1355, 1379, 1388, 1390, 1439, 1440, 1460, 1462, 1465, 1487, 1500, 1545, 1560, 1651, 1733, 1828, 3056, 3064, 3087, 3128, 3150, 3155, 3170, 3180, 3665
Zero-point energy: 570.9 kJ/mol
Entropy at 298.15 K (vibrations below 60 cm^-1 counted as 60): 663.0 J/(mol K)
Rotational constants (GHz): 0.428, 0.094, 0.090

CC(=O)c1cc(CCc2cccs2)c2ncnc(S(N)(=O)=O)c2c1, C16H15N3O3S2:

Harmonic vibrations (cm^-1): 12, 22, 27, 34, 44, 49, 91, 96, 99, 119, 172, 176, 185, 205, 234, 255, 264, 280, 313, 332, 334, 346, 384, 412, 448, 465, 485, 510, 525, 546, 550, 551, 574, 582, 594, 606, 622, 651, 667, 677, 708, 714, 726, 759, 821, 830, 836, 865, 884, 895, 898, 910, 912, 920, 959, 966, 974, 994, 1023, 1048, 1058, 1091, 1096, 1102, 1109, 1151, 1173, 1206, 1213, 1231, 1257, 1267, 1279, 1295, 1313, 1342, 1366, 1382, 1395, 1396, 1418, 1420, 1443, 1463, 1479, 1481, 1485, 1488, 1494, 1514, 1581, 1602, 1605, 1618, 1661, 1748, 3047, 3050, 3057, 3102, 3115, 3118, 3168, 3195, 3196, 3201, 3222, 3223, 3256, 3536, 3644
Zero-point energy: 768.8 kJ/mol
Entropy at 298.15 K (vibrations below 60 cm^-1 counted as 60): 647.8 J/(mol K)
Rotational constants (GHz): 0.332, 0.144, 0.120

N=C(CN)OCc1ccc([N+](=O)[O-])cc1, C9H11N3O3:

Harmonic vibrations (cm^-1): 14, 32, 52, 73, 86, 120, 177, 212, 218, 256, 292, 335, 392, 403, 416, 458, 527, 538, 575, 639, 646, 662, 710, 765, 819, 834, 850, 869, 880, 886, 927, 983, 990, 996, 1004, 1027, 1038, 1115, 1122, 1124, 1133, 1187, 1196, 1240, 1290, 1318, 1337, 1351, 1363, 1387, 1403, 1448, 1457, 1492, 1496, 1536, 1585, 1652, 1657, 1665, 1727, 3031, 3081, 3093, 3141, 3188, 3207, 3235, 3236, 3481, 3529, 3618
Zero-point energy: 537.3 kJ/mol
Entropy at 298.15 K (vibrations below 60 cm^-1 counted as 60): 496.9 J/(mol K)
Rotational constants (GHz): 1.294, 0.261, 0.253

CO/C(CCC(C)=O)=N/CCC(=O)O, C9H15NO4:

Harmonic vibrations (cm^-1): 34, 55, 86, 100, 114, 130, 134, 152, 156, 188, 202, 221, 238, 292, 341, 397, 442, 457, 491, 531, 578, 593, 635, 678, 725, 775, 794, 801, 849, 865, 929, 955, 997, 1009, 1032, 1062, 1072, 1097, 1114, 1180, 1186, 1191, 1227, 1250, 1264, 1278, 1298, 1317, 1345, 1354, 1369, 1380, 1401, 1425, 1469, 1475, 1478, 1483, 1489, 1490, 1509, 1509, 1531, 1733, 1751, 1798, 3039, 3041, 3057, 3059, 3074, 3074, 3094, 3110, 3131, 3137, 3147, 3148, 3167, 3168, 3537
Zero-point energy: 637.0 kJ/mol
Entropy at 298.15 K (vibrations below 60 cm^-1 counted as 60): 514.5 J/(mol K)
Rotational constants (GHz): 0.789, 0.577, 0.389